**Electron affinities of radicals, calculated (gas phase, 298.15 K, machine-learned potential, ±1.9 kJ/mol)**

| radical | anion | electron affinity (kJ/mol) |
| --- | --- | --- |
| [NH]CC1CCCC1Cl | [NH-]CC1CCCC1Cl | 107 |